# Electron affinities of radicals (calculated, gas phase, 298.15 K, machine-learned potential, ±3 kJ/mol)

| radical | anion | electron affinity (kJ/mol) |
| --- | --- | --- |
| CC(=O)Nc1cccc(C[CH]C(N)=O)c1 | CC(=O)Nc1cccc(C[CH-]C(N)=O)c1 | 180 |
| COC(=O)CC=CO[O] | COC(=O)CC=CO[O-] | 184 |
| COC(=O)[CH]C=COO | COC(=O)[CH-]C=COO | 199 |
| [CH2]C(=O)Nc1cccc(CCC(N)=O)c1 | [CH2-]C(=O)Nc1cccc(CCC(N)=O)c1 | 231 |
| CC(=O)[N]c1cccc(CCC(N)=O)c1 | CC(=O)[N-]c1cccc(CCC(N)=O)c1 | 299 |
| CC(=O)Nc1cccc(CCC([NH])=O)c1 | CC(=O)Nc1cccc(CCC([NH-])=O)c1 | 307 |